**Deprotonation enthalpies of N#CC(O)C(O)CCc1ccccc1 (computed, gas phase, 298.15 K, ±2 kJ/mol)**

| ion formed | atom | deprotonation enthalpy (kJ/mol) |
| --- | --- | --- |
| N#CC([O-])C(O)CCc1ccccc1 | O | 1433 |
| N#CC(O)C([O-])CCc1ccccc1 | O | 1434 |
| N#C[C-](O)C(O)CCc1ccccc1 | C | 1529 |